Calculated positions (pm), relaxed molecules. Atoms in no particular order

atom x y z
C1 195.8 15.4 244.5
F2 -224.8 -122.8 -344.6
C3 -55.2 171.7 -13.6
C4 94.3 21.4 -126.6
C5 -159.1 131.3 -96.6
C6 -247.7 -5.3 -285.4
H7 97.3 -242.1 236.0
H8 264.1 -58.3 287.1
H9 128.8 -163.7 78.7
F10 -266.0 84.8 -383.2
C11 -135.7 35.0 -194.1
F12 -78.7 -306.3 54.1
H13 -117.4 -110.4 61.8
F14 -364.0 -15.1 -220.0
H15 149.6 232.3 135.5
H16 8.4 -95.4 -285.0
H17 -73.8 244.9 63.7
C18 -9.1 -20.4 -209.4
C19 186.0 161.9 60.1
H20 184.9 101.3 310.8
C21 72.1 117.3 -28.0
F22 -156.6 -205.6 231.9
H23 261.4 212.3 -0.3
H24 193.0 -21.5 -137.8
H25 -258.1 173.1 -84.6
C26 -76.2 -189.8 124.0
O27 253.7 53.9 123.1
C28 65.4 -163.2 167.3
O29 66.9 -36.9 230.7

Bonds of each atom but hydrogen, with their lengths:
C1: H8 109.1, H20 109.1, O27 139.9, O29 139.8
F2: C6 133.5
C3: C5 139.0, H17 108.1, C21 139.2
C4: C18 138.9, C21 139.3, H24 108.2
C5: C3 139.0, C11 139.0, H25 108.1
C6: F2 133.5, F10 134.2, C11 150.0, F14 133.8
F10: C6 134.2
C11: C5 139.0, C6 150.0, C18 139.0
F12: C26 135.9
F14: C6 133.8
C18: C4 138.9, C11 139.0, H16 107.9
C19: H15 109.4, C21 150.7, H23 109.0, O27 142.2
C21: C3 139.2, C4 139.3, C19 150.7
F22: C26 135.5
C26: F12 135.9, H13 109.0, F22 135.5, C28 150.4
O27: C1 139.9, C19 142.2
C28: H7 109.4, H9 108.9, C26 150.4, O29 141.3
O29: C1 139.8, C28 141.3

Aromatic bonds: C3:C5, C3:C21, C4:C18, C4:C21, C5:C11, C11:C18

SMILES: FC(F)COCOCc1ccc(C(F)(F)F)cc1

Atoms in the order of the SMILES: F22, C26, F12, C28, O29, C1, O27, C19, C21, C4, C18, C11, C6, F10, F14, F2, C5, C3

atom x y z
H1 -213.8 26.0 3.3
C2 -5.1 63.0 -32.1
C3 -96.8 -230.5 335.3
C4 85.5 132.9 -112.3
H5 -192.2 -180.8 353.5
C6 173.1 -100.0 48.8
C7 12.7 -128.4 304.8
C8 -94.7 240.8 -229.0
F9 -197.4 264.6 -439.3
H10 -292.6 184.0 -168.2
H11 294.3 -166.0 -126.0
H12 114.2 -168.0 -153.3
H13 -72.2 -289.4 423.5
F14 -242.7 412.7 -290.3
C15 176.3 -250.5 42.7
C16 41.4 221.9 -209.5
H17 112.6 276.2 -269.8
H18 82.0 -301.9 54.9
H19 260.6 -53.6 92.7
H20 27.4 -64.9 392.5
H21 191.6 118.2 -98.0
C22 -24.1 -41.7 188.7
C23 195.6 -170.0 -82.3
F24 -49.3 411.3 -385.3
H25 107.2 -179.1 286.0
C26 43.8 -28.9 73.5
C27 -141.9 82.3 -54.5
C28 -145.4 332.6 -335.8
H29 -110.4 -298.7 251.4
H30 261.9 -301.1 84.9
C31 -186.6 170.5 -151.7
H32 -114.7 16.7 201.3

Bonds of each atom but hydrogen, with their lengths:
C2: C4 139.7, C26 148.3, C27 140.0
C3: H5 109.1, C7 152.8, H13 108.9, H29 109.0
C4: C2 139.7, C16 139.0, H21 108.1
C6: C15 150.7, H19 108.3, C23 150.3, C26 149.6
C7: C3 152.8, H20 109.3, C22 149.5, H25 108.9
C8: C16 138.8, C28 149.7, C31 139.2
F9: C28 134.3
F14: C28 134.0
C15: C6 150.7, H18 108.1, C23 149.9, H30 108.0
C16: C4 139.0, C8 138.8, H17 108.0
C22: C7 149.5, C26 134.3, H32 108.5
C23: C6 150.3, H11 108.0, H12 108.0, C15 149.9
F24: C28 133.7
C26: C2 148.3, C6 149.6, C22 134.3
C27: H1 108.1, C2 140.0, C31 138.7
C28: C8 149.7, F9 134.3, F14 134.0, F24 133.7
C31: C8 139.2, H10 108.1, C27 138.7

Double bond: C22=C26
Aromatic bonds: C2:C4, C2:C27, C4:C16, C8:C16, C8:C31, C27:C31

SMILES: CC/C=C(/c1ccc(C(F)(F)F)cc1)C1CC1

Atoms in the order of the SMILES: C3, C7, C22, C26, C2, C27, C31, C8, C28, F9, F14, F24, C16, C4, C6, C23, C15